Relaxed molecules: calculated positions (nm); atoms in the order of the SMILES, hydrogens last

{"atoms": ["N", "C", "C", "C", "C", "C", "C", "C", "C", "C", "H", "H", "H", "H", "H", "H", "H", "H", "H", "H", "H", "H", "H"],
 "positions": [[0.3169, -0.1965, -0.0591], [0.2594, -0.0981, -0.039], [0.1846, 0.0247, -0.0178], [0.2024, 0.141, -0.1185], [0.0513, 0.1693, -0.1043], [0.0329, 0.025, -0.0519], [-0.065, -0.0029, 0.0582], [-0.2161, -0.0035, 0.0249], [-0.2325, -0.1209, 0.1239], [-0.0812, -0.1482, 0.1091], [0.2, 0.0593, 0.0845], [0.2726, 0.2193, -0.0916], [0.2269, 0.1025, -0.2173], [0.0317, 0.2417, -0.0253], [-0.0035, 0.198, -0.1936], [0.0157, -0.043, -0.1358], [-0.0461, 0.0641, 0.1426], [-0.2322, -0.0364, -0.0779], [-0.2729, 0.0876, 0.0425], [-0.3014, -0.2006, 0.0972], [-0.2566, -0.085, 0.2238], [-0.0617, -0.2191, 0.0285], [-0.025, -0.1784, 0.1972]]}

Bonds of each atom but hydrogen, with their lengths:
N1: C2 0.1157
C2: N1 0.1157, C3 0.1453
C3: C2 0.1453, C4 0.1549, C6 0.1555, H11 0.1091
C4: C3 0.1549, C5 0.1544, H12 0.1085, H13 0.1088
C5: C4 0.1544, C6 0.1546, H14 0.1089, H15 0.1086
C6: C3 0.1555, C5 0.1546, C7 0.1499, H16 0.1094
C7: C6 0.1499, C8 0.1547, C10 0.1548, H17 0.1094
C8: C7 0.1547, C9 0.1544, H18 0.1091, H19 0.1088
C9: C8 0.1544, C10 0.1545, H20 0.1087, H21 0.1089
C10: C7 0.1548, C9 0.1545, H22 0.1091, H23 0.1088

Triple bond: N1#C2

SMILES: N#C[C@H]1CC[C@@H]1C1CCC1

{"atoms": ["C", "C", "C", "Si", "C", "O", "H", "H", "H", "H", "H", "H", "H", "H"],
 "positions": [[-0.1652, -0.1567, 0.1172], [-0.0962, -0.1406, 0.0195], [-0.0099, -0.1155, -0.0952], [0.1193, 0.0171, -0.0572], [0.0344, 0.1698, 0.0129], [-0.0207, 0.1493, 0.143], [-0.2268, -0.1738, 0.202], [0.0402, -0.2078, -0.125], [-0.07, -0.0825, -0.1801], [0.2161, -0.0368, 0.0401], [0.1878, 0.0509, -0.1838], [-0.0417, 0.2064, -0.057], [0.1076, 0.25, 0.0229], [-0.0747, 0.0699, 0.1407]]}

Bonds of each atom but hydrogen, with their lengths:
C1: C2 0.1207, H7 0.1062
C2: C1 0.1207, C3 0.1457
C3: C2 0.1457, Si4 0.1890, H8 0.1092, H9 0.1091
Si4: C3 0.1890, C5 0.1883, H10 0.1475, H11 0.1479
C5: Si4 0.1883, O6 0.1428, H12 0.1096, H13 0.1090
O6: C5 0.1428, H14 0.0961

Triple bond: C1#C2

SMILES: C#CC[SiH2]CO

{"atoms": ["C", "C", "O", "C", "C", "C", "C", "O", "O", "C", "O", "C", "C", "C", "C", "C", "C", "H", "H", "H", "H", "H", "H", "H", "H", "H", "H", "H", "H", "H", "H"],
 "positions": [[-0.2295, 0.3269, -0.0804], [-0.1666, 0.218, -0.0378], [-0.0563, 0.2263, 0.0427], [0.0139, 0.1059, 0.0627], [0.093, 0.1256, 0.1882], [0.1209, 0.0331, 0.2804], [0.0773, -0.1079, 0.2741], [0.0117, -0.1598, 0.1867], [0.1216, -0.1746, 0.3818], [0.0848, -0.3129, 0.3854], [0.1072, 0.0834, -0.0405], [0.0569, 0.0235, -0.1545], [0.0038, -0.105, -0.15], [-0.0426, -0.163, -0.2676], [-0.0346, -0.0942, -0.3883], [0.02, 0.0337, -0.3912], [0.0656, 0.0933, -0.2742], [-0.3179, 0.3161, -0.1411], [-0.1942, 0.4256, -0.0551], [-0.1991, 0.1176, -0.0623], [-0.0558, 0.0227, 0.0694], [0.1307, 0.2263, 0.2015], [0.1801, 0.0596, 0.3666], [0.1232, -0.3645, 0.2978], [0.1293, -0.3522, 0.4759], [-0.0234, -0.3228, 0.3881], [0.0, -0.1582, -0.0558], [-0.084, -0.2628, -0.2649], [-0.0703, -0.14, -0.4794], [0.0267, 0.0876, -0.4846], [0.1072, 0.193, -0.2738]]}

Bonds of each atom but hydrogen, with their lengths:
C1: C2 0.1328, H18 0.1078, H19 0.1078
C2: C1 0.1328, O3 0.1368, H20 0.1083
O3: C2 0.1368, C4 0.1408
C4: O3 0.1408, C5 0.1497, O11 0.1409, H21 0.1087
C5: C4 0.1497, C6 0.1335, H22 0.1083
C6: C5 0.1335, C7 0.1477, H23 0.1079
C7: C6 0.1477, O8 0.1210, O9 0.1342
O8: C7 0.1210
O9: C7 0.1342, C10 0.1432
C10: O9 0.1432, H24 0.1087, H25 0.1082, H26 0.1087
O11: C4 0.1409, C12 0.1383
C12: O11 0.1383, C13 0.1391, C17 0.1388
C13: C12 0.1391, C14 0.1391, H27 0.1083
C14: C13 0.1391, C15 0.1392, H28 0.1081
C15: C14 0.1392, C16 0.1391, H29 0.1080
C16: C15 0.1391, C17 0.1390, H30 0.1080
C17: C12 0.1388, C16 0.1390, H31 0.1080

Double bonds: C1=C2, C5=C6, C7=O8
Aromatic bonds: C12:C13, C12:C17, C13:C14, C14:C15, C15:C16, C16:C17

C4 [C@H]: H21, C5, O11 anticlockwise seen from O3
C5=C6 Z: C4 and C7 on the same side

SMILES: C=CO[C@H](/C=C\C(=O)OC)Oc1ccccc1

{"atoms": ["C", "C", "C", "O", "C", "C", "C", "C", "O", "C", "H", "H", "H", "H", "H", "H", "H", "H", "H", "H", "H", "H", "H", "H"],
 "positions": [[-0.0131, 0.0771, 0.1967], [-0.0228, 0.1568, 0.0903], [-0.1366, 0.1547, -0.0081], [-0.2201, 0.0419, 0.004], [-0.1761, -0.0734, -0.054], [-0.0595, -0.0961, -0.1143], [-0.0258, -0.2292, -0.1745], [0.0974, -0.2922, -0.1101], [0.0644, 0.2543, 0.0536], [0.1736, 0.2758, 0.141], [-0.0904, 0.0038, 0.2128], [0.069, 0.082, 0.2663], [-0.2003, 0.2413, 0.0097], [-0.0964, 0.1627, -0.1094], [-0.2518, -0.1502, -0.0455], [0.0167, -0.0192, -0.1188], [-0.1113, -0.2962, -0.1647], [-0.0079, -0.2173, -0.2817], [0.1219, -0.3875, -0.1571], [0.1839, -0.2267, -0.1197], [0.0805, -0.3095, -0.0039], [0.2317, 0.3565, 0.0977], [0.1384, 0.3044, 0.2402], [0.2351, 0.1861, 0.1491]]}

Bonds of each atom but hydrogen, with their lengths:
C1: C2 0.1333, H11 0.1077, H12 0.1077
C2: C1 0.1333, C3 0.1505, O9 0.1359
C3: C2 0.1505, O4 0.1409, H13 0.1090, H14 0.1093
O4: C3 0.1409, C5 0.1364
C5: O4 0.1364, C6 0.1332, H15 0.1082
C6: C5 0.1332, C7 0.1499, H16 0.1084
C7: C6 0.1499, C8 0.1526, H17 0.1091, H18 0.1093
C8: C7 0.1526, H19 0.1090, H20 0.1089, H21 0.1089
O9: C2 0.1359, C10 0.1415
C10: O9 0.1415, H22 0.1085, H23 0.1091, H24 0.1091

Double bonds: C1=C2, C5=C6

C5=C6 E: O4 and C7 on opposite sides

SMILES: C=C(CO/C=C/CC)OC

{"atoms": ["C", "C", "C", "C", "O", "C", "C", "C", "C", "H", "H", "H", "H", "H", "H", "H", "H"],
 "positions": [[-0.0161, -0.1032, -0.433], [-0.038, -0.0627, -0.2946], [-0.0569, -0.0296, -0.1801], [-0.0789, 0.0117, -0.0439], [-0.1528, -0.0772, 0.0405], [-0.0137, -0.0584, 0.0683], [0.0205, 0.0113, 0.1896], [0.0506, 0.0691, 0.2912], [0.0859, 0.1385, 0.4145], [0.0521, -0.0344, -0.4825], [0.0269, -0.203, -0.4374], [-0.1099, -0.1039, -0.4881], [-0.103, 0.1162, -0.0289], [0.0477, -0.1441, 0.0434], [0.0532, 0.2422, 0.411], [0.0388, 0.0906, 0.5002], [0.1936, 0.1371, 0.4297]]}

Bonds of each atom but hydrogen, with their lengths:
C1: C2 0.1459, H10 0.1088, H11 0.1088, H12 0.1088
C2: C1 0.1459, C3 0.1207
C3: C2 0.1207, C4 0.1440
C4: C3 0.1440, O5 0.1431, C6 0.1475, H13 0.1083
O5: C4 0.1431, C6 0.1431
C6: C4 0.1475, O5 0.1431, C7 0.1440, H14 0.1083
C7: C6 0.1440, C8 0.1207
C8: C7 0.1207, C9 0.1458
C9: C8 0.1458, H15 0.1088, H16 0.1089, H17 0.1088

Triple bonds: C2#C3, C7#C8

SMILES: CC#C[C@H]1O[C@@H]1C#CC

{"atoms": ["C", "C", "O", "C", "C", "C", "C", "C", "N", "H", "H", "H", "H", "H", "H", "H", "H", "H", "H", "H"],
 "positions": [[0.0214, 0.1829, -0.2376], [-0.0706, 0.0955, -0.1562], [-0.1576, 0.142, -0.0856], [-0.0474, -0.0543, -0.1653], [0.0814, -0.0934, -0.0975], [0.0968, -0.0977, 0.036], [-0.0047, -0.0652, 0.1336], [0.0187, -0.0748, 0.2657], [-0.0744, -0.0524, 0.3656], [0.0031, 0.2875, -0.2151], [0.0041, 0.1644, -0.3436], [0.1252, 0.1574, -0.2165], [-0.133, -0.1036, -0.1195], [-0.0434, -0.0829, -0.2705], [0.1658, -0.1183, -0.1604], [0.1933, -0.1282, 0.0752], [-0.1013, -0.0299, 0.0991], [0.1154, -0.1082, 0.3013], [-0.037, -0.0216, 0.4536], [-0.1554, 0.0005, 0.3377]]}

Bonds of each atom but hydrogen, with their lengths:
C1: C2 0.1508, H10 0.1085, H11 0.1090, H12 0.1089
C2: C1 0.1508, O3 0.1213, C4 0.1519
O3: C2 0.1213
C4: C2 0.1519, C5 0.1507, H13 0.1089, H14 0.1091
C5: C4 0.1507, C6 0.1345, H15 0.1082
C6: C5 0.1345, C7 0.1445, H16 0.1085
C7: C6 0.1445, C8 0.1345, H17 0.1085
C8: C7 0.1345, N9 0.1384, H18 0.1083
N9: C8 0.1384, H19 0.1005, H20 0.1007

Double bonds: C2=O3, C5=C6, C7=C8

C5=C6 Z: C4 and C7 on the same side
C7=C8 E: C6 and N9 on opposite sides

SMILES: CC(=O)C/C=C\C=C\N

{"atoms": ["O", "C", "C", "O", "C", "C", "C", "C", "C", "C", "C", "C", "C", "C", "F", "F", "H", "H", "H", "H", "H", "H", "H", "H", "H", "H", "H", "H"],
 "positions": [[-0.1986, -0.0943, 0.0475], [-0.1153, -0.018, 0.0892], [-0.0519, 0.0996, 0.0137], [0.0768, 0.06, -0.0326], [0.0855, -0.0122, -0.1489], [0.2148, -0.029, -0.1981], [0.2352, -0.1001, -0.3152], [0.1271, -0.1547, -0.3842], [-0.001, -0.1374, -0.3343], [-0.0233, -0.0665, -0.2162], [-0.0284, 0.1991, 0.1255], [0.02, 0.1129, 0.2436], [-0.059, -0.0182, 0.2315], [-0.1733, -0.0298, 0.3293], [-0.1258, -0.0397, 0.456], [-0.2497, 0.0831, 0.3248], [-0.1141, 0.1352, -0.0682], [0.2973, 0.0147, -0.1436], [0.3357, -0.1125, -0.3531], [0.1431, -0.21, -0.4756], [-0.0856, -0.1798, -0.3864], [-0.1236, -0.0574, -0.1774], [-0.1233, 0.2468, 0.1504], [0.043, 0.2756, 0.0961], [0.0036, 0.1615, 0.3394], [0.1264, 0.0928, 0.2334], [0.0031, -0.1068, 0.2445], [-0.2381, -0.1149, 0.3094]]}

Bonds of each atom but hydrogen, with their lengths:
O1: C2 0.1204
C2: O1 0.1204, C3 0.1535, C13 0.1530
C3: C2 0.1535, O4 0.1424, C11 0.1515, H17 0.1088
O4: C3 0.1424, C5 0.1372
C5: O4 0.1372, C6 0.1394, C10 0.1390
C6: C5 0.1394, C7 0.1385, H18 0.1081
C7: C6 0.1385, C8 0.1394, H19 0.1081
C8: C7 0.1394, C9 0.1386, H20 0.1080
C9: C8 0.1386, C10 0.1395, H21 0.1080
C10: C5 0.1390, C9 0.1395, H22 0.1079
C11: C3 0.1515, C12 0.1540, H23 0.1091, H24 0.1087
C12: C11 0.1540, C13 0.1535, H25 0.1087, H26 0.1088
C13: C2 0.1530, C12 0.1535, C14 0.1509, H27 0.1090
C14: C13 0.1509, F15 0.1357, F16 0.1364, H28 0.1088
F15: C14 0.1357
F16: C14 0.1364

Double bond: O1=C2
Aromatic bonds: C5:C6, C5:C10, C6:C7, C7:C8, C8:C9, C9:C10

C3 [C@H]: H17, O4, C11 anticlockwise seen from C2

SMILES: O=C1[C@H](Oc2ccccc2)CC[C@H]1C(F)F

{"atoms": ["C", "C", "C", "C", "C", "O", "C", "N", "H", "H", "H", "H", "H", "H", "H", "H", "H"],
 "positions": [[0.1876, -0.0384, 0.0424], [0.0583, -0.0068, 0.0516], [-0.0015, 0.0527, 0.1758], [-0.0394, -0.0319, -0.0622], [-0.117, 0.0933, -0.1011], [-0.1374, -0.1273, -0.0227], [0.0313, -0.0825, -0.1822], [0.085, -0.1232, -0.2761], [0.2538, -0.0217, 0.1261], [0.2302, -0.0804, -0.0476], [-0.092, -0.0006, 0.2048], [0.0698, 0.0483, 0.2577], [-0.0288, 0.1571, 0.16], [-0.0485, 0.1723, -0.131], [-0.1763, 0.1263, -0.0163], [-0.1837, 0.0701, -0.1837], [-0.0916, -0.2075, 0.0041]]}

Bonds of each atom but hydrogen, with their lengths:
C1: C2 0.1334, H9 0.1080, H10 0.1081
C2: C1 0.1334, C3 0.1501, C4 0.1521
C3: C2 0.1501, H11 0.1090, H12 0.1087, H13 0.1091
C4: C2 0.1521, C5 0.1523, O6 0.1424, C7 0.1482
C5: C4 0.1523, H14 0.1088, H15 0.1086, H16 0.1087
O6: C4 0.1424, H17 0.0962
C7: C4 0.1482, N8 0.1156
N8: C7 0.1156

Double bond: C1=C2
Triple bond: C7#N8

SMILES: C=C(C)[C@](C)(O)C#N